Vibrations, computed (isolated molecules, harmonic)

**FC(F)(F)O[C@H]1CNC[C@H]2C[C@]21CS[C@@H]1CCCCCN1, C14H23F3N2OS**

Frequencies (harmonic, cm-1): 25, 30, 40, 42, 70, 81, 95, 111, 129, 180, 191, 208, 214, 232, 264, 267, 315, 336, 338, 350, 369, 416, 426, 433, 448, 468, 483, 525, 546, 560, 615, 639, 659, 685, 716, 747, 761, 767, 792, 804, 830, 846, 849, 858, 880, 900, 918, 935, 947, 967, 978, 984, 993, 1023, 1032, 1045, 1060, 1068, 1080, 1104, 1107, 1123, 1132, 1144, 1161, 1175, 1186, 1195, 1201, 1226, 1238, 1247, 1253, 1255, 1263, 1283, 1300, 1308, 1323, 1328, 1338, 1353, 1359, 1375, 1387, 1390, 1394, 1398, 1404, 1421, 1434, 1436, 1463, 1481, 1482, 1490, 1493, 1497, 1498, 1505, 1506, 1512, 1512, 2942, 2952, 3015, 3016, 3021, 3025, 3037, 3049, 3057, 3064, 3069, 3071, 3074, 3077, 3092, 3095, 3106, 3120, 3141, 3152, 3239, 3529, 3562
Zero-point energy: 979.5 kJ/mol
Entropy at 298.15 K (vibrations below 60 cm^-1 counted as 60): 610.7 J/(mol K)
Rotational constants (GHz): 0.409, 0.207, 0.158

**O=[N+]([O-])c1ccc([C@H]2O[C@H]2CCO)cc1, C10H11NO4**

Frequencies (harmonic, cm-1): 30, 41, 55, 73, 131, 142, 197, 223, 261, 304, 342, 364, 419, 445, 455, 476, 524, 536, 572, 636, 668, 709, 764, 776, 806, 854, 862, 879, 886, 895, 957, 987, 1004, 1013, 1034, 1063, 1103, 1122, 1132, 1136, 1160, 1197, 1226, 1238, 1256, 1286, 1328, 1347, 1355, 1386, 1393, 1402, 1441, 1447, 1474, 1488, 1523, 1539, 1587, 1653, 1655, 3003, 3050, 3105, 3109, 3125, 3135, 3185, 3213, 3236, 3236, 3806
Zero-point energy: 535.1 kJ/mol
Entropy at 298.15 K (vibrations below 60 cm^-1 counted as 60): 483.4 J/(mol K)
Rotational constants (GHz): 1.362, 0.289, 0.258

**Cc1c(C(F)F)cc(C#N)nc1N(C)C, C10H11F2N3**

Frequencies (harmonic, cm-1): 49, 70, 86, 115, 120, 145, 172, 191, 231, 246, 262, 291, 305, 322, 347, 392, 408, 439, 445, 503, 544, 556, 573, 659, 688, 735, 774, 792, 885, 907, 966, 1012, 1056, 1066, 1080, 1110, 1124, 1148, 1178, 1180, 1223, 1245, 1268, 1304, 1366, 1392, 1415, 1420, 1429, 1449, 1467, 1487, 1490, 1495, 1499, 1509, 1516, 1535, 1616, 1633, 2286, 2997, 3018, 3049, 3091, 3098, 3101, 3114, 3142, 3156, 3170, 3238
Zero-point energy: 528.7 kJ/mol
Entropy at 298.15 K (vibrations below 60 cm^-1 counted as 60): 499.6 J/(mol K)
Rotational constants (GHz): 0.678, 0.519, 0.309

**CC(=O)Oc1ncc(C(=O)O)cn1, C7H6N2O4**

Frequencies (harmonic, cm-1): 17, 54, 59, 69, 101, 155, 188, 284, 295, 412, 416, 443, 500, 524, 592, 596, 604, 661, 673, 749, 775, 819, 886, 942, 996, 1012, 1033, 1055, 1071, 1134, 1220, 1229, 1233, 1293, 1324, 1392, 1410, 1420, 1474, 1481, 1487, 1610, 1642, 1810, 1837, 3069, 3145, 3186, 3203, 3208, 3775
Zero-point energy: 350.3 kJ/mol
Entropy at 298.15 K (vibrations below 60 cm^-1 counted as 60): 456.6 J/(mol K)
Rotational constants (GHz): 2.759, 0.378, 0.359

**C=Cc1ccc2cc[nH]c2c1, C10H9N**

Frequencies (harmonic, cm-1): 43, 144, 206, 229, 301, 377, 396, 414, 429, 552, 558, 616, 618, 707, 730, 747, 777, 799, 826, 868, 874, 913, 914, 953, 966, 1015, 1041, 1087, 1109, 1150, 1183, 1236, 1278, 1319, 1329, 1360, 1380, 1430, 1464, 1497, 1533, 1550, 1615, 1671, 1680, 3146, 3160, 3174, 3184, 3203, 3247, 3252, 3271, 3695
Zero-point energy: 426.0 kJ/mol
Entropy at 298.15 K (vibrations below 60 cm^-1 counted as 60): 383.9 J/(mol K)
Rotational constants (GHz): 3.427, 0.721, 0.596

**C[C@H]1CC[C@@H](CN)C1, C7H15N**

Frequencies (harmonic, cm-1): 27, 124, 148, 204, 240, 266, 305, 405, 425, 430, 528, 626, 775, 843, 856, 870, 907, 934, 953, 982, 1011, 1038, 1057, 1067, 1118, 1132, 1180, 1190, 1231, 1242, 1264, 1279, 1302, 1322, 1331, 1344, 1355, 1385, 1395, 1415, 1434, 1490, 1495, 1503, 1506, 1512, 1518, 1660, 2954, 2991, 3011, 3026, 3030, 3045, 3049, 3064, 3084, 3085, 3098, 3104, 3107, 3502, 3587
Zero-point energy: 564.4 kJ/mol
Entropy at 298.15 K (vibrations below 60 cm^-1 counted as 60): 383.3 J/(mol K)
Rotational constants (GHz): 3.779, 1.244, 1.007